Isomers, computed (gas phase, 298.15 K)

C7H11N (±0.18 kcal/mol):

| isomer | ΔH relative to the lowest isomer listed (kcal/mol) |
| --- | --- |
| CC#C[C@H]1C[C@H]1CN | 0.0 |
| CC#C[C@H]1C[C@@H]1CN | 0.6 |

C5H8N2O2 (±0.19 kcal/mol):

| isomer | ΔH relative to the lowest isomer listed (kcal/mol) |
| --- | --- |
| NC(=O)/N=C/C=C/CO | 0.0 |
| NC(=O)/N=C/C=C\CO | 1.6 |
| NC(=O)/N=C\C=C\CO | 3.0 |
| NC(=O)/N=C\C=C/CO | 4.4 |

C6H2F6N2O (±0.7 kcal/mol):

| isomer | ΔH relative to the lowest isomer listed (kcal/mol) |
| --- | --- |
| FC(F)(F)Oc1ncc(C(F)(F)F)cn1 | 0.0 |
| FC(F)(F)Oc1nccc(C(F)(F)F)n1 | 0.0 |
| FC(F)(F)Oc1ccnc(C(F)(F)F)n1 | 1.2 |

C10H14N2O (±0.2 kcal/mol):

| isomer | ΔH relative to the lowest isomer listed (kcal/mol) |
| --- | --- |
| C#C[C@H]1CCNCC[C@H]1C#CNO | 0.0 |
| C#C[C@H]1CCNCC[C@@H]1C#CNO | 0.9 |

C4H8O3Si (±0.18 kcal/mol):

| isomer | ΔH relative to the lowest isomer listed (kcal/mol) |
| --- | --- |
| CC(=O)O[C@H]1O[C@H]1[SiH3] | 0.0 |
| CC(=O)O[C@H]1O[C@@H]1[SiH3] | 0.1 |

C8H8F3N (±0.2 kcal/mol):

| isomer | ΔH relative to the lowest isomer listed (kcal/mol) |
| --- | --- |
| C#C[C@H](C=C)N/C=C/C(F)(F)F | 0.0 |
| C#C[C@H](C=C)N/C=C\C(F)(F)F | 1.8 |

C15H20O6 (±0.3 kcal/mol):

| isomer | ΔH relative to the lowest isomer listed (kcal/mol) |
| --- | --- |
| CCc1ccc(C(=O)O[C@@]2(CO)OC[C@H](CO)CO2)cc1 | 0.0 |
| CCc1ccc(C(=O)O[C@@]2(CO)OC[C@@H](CO)CO2)cc1 | 2.6 |

C5H7ClO3 (±0.19 kcal/mol):

| isomer | ΔH relative to the lowest isomer listed (kcal/mol) |
| --- | --- |
| O=C1OC[C@H](CCl)[C@@H]1O | 0.0 |
| O=C1OC[C@H](CCl)[C@H]1O | 0.0 |